Computed enthalpies of isomers (isolated molecules, 298.15 K):

C8H13FO (±0.8 kJ/mol)

isomer: relative enthalpy (kJ/mol)
- F[C@H]1CO[C@@H]2CCCC[C@H]12: 0.0
- F[C@H]1CO[C@@H]2CCCC[C@@H]12: 7.4
- F[C@H]1CO[C@H]2CCCC[C@@H]12: 9.8
- F[C@H]1CO[C@H]2CCCC[C@H]12: 12.5

C7H9ClN4O2 (±1 kJ/mol)

- OCCNc1cnnc(Cl)c1/C=N/O: 0.0
- OCCNc1cnnc(Cl)c1/C=N\O: 20.3

C10H13PS (±0.9 kJ/mol)

- CP(C)/C=C/c1cccc(S)c1: 0.0
- CP(C)/C=C\c1cccc(S)c1: 7.6

C12H16N2O3 (±3 kJ/mol)

- CC(=O)NCOC(=O)c1cccc(N(C)C)c1: 0.0
- COC(=O)c1cccc(NC(=O)CN(C)C)c1: 18.8
- COC(=O)CC(=O)Nc1cccc(N(C)C)c1: 20.7
- CC(=O)Oc1cccc(NC(=O)CN(C)C)c1: 21.0

C9H17FN2O3 (±1 kJ/mol)

- CCO[C@H]1C[C@@](F)(N(C)C)O[C@@H]1C(N)=O: 0.0
- CCO[C@H]1C[C@@](F)(N(C)C)O[C@H]1C(N)=O: 1.3
- CCO[C@H]1C[C@](F)(N(C)C)O[C@@H]1C(N)=O: 3.9
- CCO[C@H]1C[C@](F)(N(C)C)O[C@H]1C(N)=O: 6.8

C13H18S (±3 kJ/mol)

- S[C@@H]1CC[C@@H](Cc2ccccc2)CC1: 0.0
- S[C@H]1CCCC[C@@H]1Cc1ccccc1: 2.7
- Cc1ccc(C(=S)CC(C)(C)C)cc1: 46.8
- CC(C)(C)C/C=C/c1cccc(S)c1: 59.0
- CC(C)(C)c1cccc(/C=C/CS)c1: 63.9
- c1ccc(CCSCC2CCC2)cc1: 117.3

C10H21FN6OSSi (±1.3 kJ/mol)

- C[Si](C)(C)CS[C@H]1CNCO[C@@H]1NCn1nnc(F)n1: 0.0
- C[Si](C)(C)CS[C@H]1CNCO[C@H]1NCn1nnc(F)n1: 16.4

C13H16O3S (±1.1 kJ/mol)

- CS(=O)(=O)[C@H]1CCC(=O)[C@H](c2ccccc2)C1: 0.0
- CS(=O)(=O)[C@H]1CCC(=O)[C@@H](c2ccccc2)C1: 1.6